**Tautomeric equilibria, calculated (isolated molecules, 298.15 K, ±0.02 eV)**

tautomer A,tautomer B,ΔH (A to B) (eV),ΔG (A to B) (eV)
COCOC(O)C(=N)S(C)(=O)=O,COCOC(=O)C(N)S(C)(=O)=O,-0.964,-0.955
COCOC(O)=C(N)S(C)(=O)=O,COCOC(=O)C(N)S(C)(=O)=O,-0.759,-0.745
COCOC(O)C(=N)c1ccccc1,COCOC(=O)C(N)c1ccccc1,-0.641,-0.677
COCOC(O)=C(N)c1ccccc1,COCOC(=O)C(N)c1ccccc1,-0.866,-0.882
CS(=O)(=O)C(=N)C(O)OCC#N,CS(=O)(=O)C(N)C(=O)OCC#N,-0.916,-0.897
CS(=O)(=O)C(N)=C(O)OCC#N,CS(=O)(=O)C(N)C(=O)OCC#N,-0.731,-0.734
CS(=O)(=O)C(N)=C(O)OCC(F)(F)F,CS(=O)(=O)C(N)C(=O)OCC(F)(F)F,-0.701,-0.704
CS(=O)(=O)C(=N)C(O)OCC(F)(F)F,CS(=O)(=O)C(N)C(=O)OCC(F)(F)F,-0.887,-0.890
CS(=O)(=O)C(=N)C(O)OCC1CC1,CS(=O)(=O)C(N)C(=O)OCC1CC1,-0.978,-0.979
CS(=O)(=O)C(N)=C(O)OCC1CC1,CS(=O)(=O)C(N)C(=O)OCC1CC1,-0.754,-0.752
CS(=O)(=O)C(=N)C(O)OCCO,CS(=O)(=O)C(N)C(=O)OCCO,-1.011,-0.975
CS(=O)(=O)C(N)=C(O)OCCO,CS(=O)(=O)C(N)C(=O)OCCO,-0.714,-0.723
CS(=O)(=O)C(N)=C(O)OCCc1ccccc1,CS(=O)(=O)C(N)C(=O)OCCc1ccccc1,-0.743,-0.762
CS(=O)(=O)C(=N)C(O)OCCc1ccccc1,CS(=O)(=O)C(N)C(=O)OCCc1ccccc1,-1.015,-0.998
CS(=O)(=O)C(=N)C(O)OCCl,CS(=O)(=O)C(N)C(=O)OCCl,-0.946,-0.933
CS(=O)(=O)C(N)=C(O)OCCl,CS(=O)(=O)C(N)C(=O)OCCl,-0.659,-0.675